## Reaction enthalpies from bond strengths (calculated, isolated molecules, 298.15 K, bond dissociation enthalpies in kJ/mol, from a machine-learned potential, ±2 kJ/mol)

CCC(=NC)OC + N (ammonia) -> CCC(=NCN)OC + [H][H] (hydrogen)
Broken: C-H in CCC(=NC)OC 372.9, N-H in N (ammonia) 448.6
Formed: C-N in CCC(=NCN)OC 324.3, H-H in [H][H] (hydrogen) 435.4
ΔH = 821.5 - 759.7 = 61.8 kJ/mol

C=Cc1ccccc1Br + S (hydrogen sulfide) -> C=Cc1ccccc1S + Br (hydrogen bromide)
Broken: C-Br in C=Cc1ccccc1Br 338.3, S-H in S (hydrogen sulfide) 380.5
Formed: C-S in C=Cc1ccccc1S 362.7, Br-H in Br (hydrogen bromide) 364.7
ΔH = 718.8 - 727.4 = -8.6 kJ/mol

CC(=O)NC1CCC(=O)O1 + O (water) -> CC(=O)NO + O=C1CCCO1
Broken: N-C in CC(=O)NC1CCC(=O)O1 404.1, O-H in O (water) 496.4
Formed: N-O in CC(=O)NO 294.1, C-H in O=C1CCCO1 405.9
ΔH = 900.5 - 700.0 = 200.5 kJ/mol